Calculated enthalpies of isomers (isolated molecules, 298.15 K)

**C12H18O (±0.6 kcal/mol)**

isomer: relative enthalpy (kcal/mol)
C=C[C@@H]1CC[C@@]2(C(C)=O)CCC[C@@H]12: 0.0
C=CC[C@@H]1C=CCC[C@H]1CC(C)=O: 13.4

**C5H6N2O3 (±0.2 kcal/mol)**

O/N=C/OCc1cnco1: 0.0
O/N=C\OCc1cnco1: 2.4

**C7H11NO (±0.19 kcal/mol)**

C=C[C@@H]1CC[C@H]1/C=N/O: 0.0
C=C[C@@H]1CC[C@H]1/C=N\O: 0.7
C=C[C@@H]1CC[C@@H]1/C=N/O: 1.4
C=C[C@@H]1CC[C@@H]1/C=N\O: 1.7

**C14H17Cl (±0.2 kcal/mol)**

Clc1ccc([C@@H]2C[C@H]3CCC[C@@H]2C3)cc1: 0.0
Clc1ccc([C@@H]2C[C@@H]3CCC[C@H]2C3)cc1: 0.9

**C10H12 (±0.5 kcal/mol)**

C/C=C/c1cccc(C)c1: 0.0
C[C@@H]1C[C@H]1c1ccccc1: 10.2
CC[C@@H]1C=CC2=CC=C[C@H]21: 28.0
C=C(C)[C@H]1[C@@H]2C=CC=C[C@@H]21: 38.9
C#CCC1=C[C@@H]2CC[C@H]1C2: 50.8
C#C[C@@H]1CCC=C[C@H]1C=C: 55.9
C#CCC1=CCC[C@@H]1C=C: 57.5
C#C[C@@H]1CCC=C1CC=C: 57.7
C=CC/C=C/C(=C)C#CC: 65.9
C#CC/C=C/C(=C)CC=C: 72.0
C#C/C=C(\CC=C)C1CC1: 77.8
C#CCCC=C=CC1CC1: 91.9

**C15H20N2O3S2 (±0.3 kcal/mol)**

O=C(N[C@@H]1SCC[C@@H]1NC(=O)C1CCCC1)c1cc(O)cs1: 0.0
O=C(N[C@@H]1SCC[C@H]1NC(=O)C1CCCC1)c1cc(O)cs1: 0.7

**C12H17N (±0.6 kcal/mol)**

CC[C@@H]1CCN(c2ccccc2)C1: 0.0
CCN1CC[C@@H](c2ccccc2)C1: 4.1
CN1CC[C@@H](Cc2ccccc2)C1: 5.0

**C6H12OS (±0.4 kcal/mol)**

CC(C)[C@@H](C=O)CS: 0.0
CSC[C@@H](C)CC=O: 1.5
C=CC[C@@H](CO)SC: 14.2
C=C(C)COCSC: 20.0
C=CCCC[S@@](C)=O: 25.5